Computed conformers (isolated molecules, atoms numbered as in the SMILES, hydrogens last, from a machine-learned potential, ±0.4 kJ/mol)

C=C[C@@]1(C#N)C[C@@H]2[C@@H](N1)[C@@H](N(C)c1nnns1)NC[C@@H]2C#N:

conformer,shape,energy above the lowest (kJ/mol)
1,C1-C2-C3-C4 4°; C8-C10-N11-C12 72°; C10-N11-C13-N14 -11°,0.0
2,C1-C2-C3-C4 3°; C8-C10-N11-C12 85°; C10-N11-C13-N14 -9°,2.7
3,C1-C2-C3-C4 3°; C8-C10-N11-C12 73°; C10-N11-C13-N14 -11°; C6 on C7 equatorial; N9 on C8 equatorial; N11 on C10 axial; C21 on C20 axial,3.8
4,C1-C2-C3-C4 5°; C8-C10-N11-C12 69°; C10-N11-C13-N14 168°,11.6

C=C[C@@]1(C#N)C[C@@H]2[C@@H](N1)[C@H](N(C)c1nnns1)NC[C@H]2C#N:

conformer,shape,energy above the lowest (kJ/mol)
1,C1-C2-C3-C4 2°; C8-C10-N11-C12 135°; C10-N11-C13-N14 12°; C6 on C7 equatorial; N9 on C8 equatorial; N11 on C10 equatorial; C21 on C20 equatorial; hydrogen bond N18-H···N14 2.28 Å,0.0
2,C1-C2-C3-C4 3°; C8-C10-N11-C12 112°; C10-N11-C13-N14 -6°; C6 on C7 equatorial; N9 on C8 equatorial; N11 on C10 equatorial; C21 on C20 equatorial; hydrogen bond N18-H···N14 2.24 Å,1.8
3,C1-C2-C3-C4 137°; C8-C10-N11-C12 139°; C10-N11-C13-N14 13°; C6 on C7 equatorial; N9 on C8 equatorial; N11 on C10 equatorial; C21 on C20 equatorial,6.9
4,C1-C2-C3-C4 134°; C8-C10-N11-C12 90°; C10-N11-C13-N14 153°; C6 on C7 equatorial; N9 on C8 equatorial; N11 on C10 equatorial; C21 on C20 equatorial,8.5
5,C1-C2-C3-C4 3°; C8-C10-N11-C12 -51°; C10-N11-C13-N14 10°; C6 on C7 equatorial; N9 on C8 equatorial; N11 on C10 equatorial; C21 on C20 equatorial,10.3

C=C[C@@]1(C#N)C[C@@H]2[C@H](N1)[C@H](N(C)c1nnns1)NC[C@@H]2C#N:

conformer,shape,energy above the lowest (kJ/mol)
1,C1-C2-C3-C4 -1°; C8-C10-N11-C12 -82°; C10-N11-C13-N14 1°; C6 on C7 equatorial; N9 on C8 axial; N11 on C10 equatorial; C21 on C20 axial,0.0
2,C1-C2-C3-C4 -3°; C8-C10-N11-C12 71°; C10-N11-C13-N14 156°; C6 on C7 equatorial; N9 on C8 axial; N11 on C10 equatorial; C21 on C20 axial,0.5
3,C1-C2-C3-C4 137°; C8-C10-N11-C12 -80°; C10-N11-C13-N14 -179°; C6 on C7 equatorial; N9 on C8 axial; N11 on C10 equatorial; C21 on C20 axial,11.5

C=C[C@@]1(C#N)C[C@@H]2[C@H](N1)[C@H](N(C)c1nnns1)NC[C@H]2C#N:

conformer,shape,energy above the lowest (kJ/mol)
1,C1-C2-C3-C4 132°; C8-C10-N11-C12 67°; C10-N11-C13-N14 151°,0.0
2,C1-C2-C3-C4 129°; C8-C10-N11-C12 70°; C10-N11-C13-N14 154°; C6 on C7 equatorial; N9 on C8 axial; N11 on C10 equatorial; C21 on C20 equatorial,0.2
3,C1-C2-C3-C4 -2°; C8-C10-N11-C12 -79°; C10-N11-C13-N14 -176°; C6 on C7 equatorial; N9 on C8 axial; N11 on C10 equatorial; C21 on C20 equatorial,4.8
4,C1-C2-C3-C4 -103°; C8-C10-N11-C12 70°; C10-N11-C13-N14 154°; C6 on C7 equatorial; N9 on C8 axial; N11 on C10 equatorial; C21 on C20 equatorial,8.8
5,C1-C2-C3-C4 110°; C8-C10-N11-C12 69°; C10-N11-C13-N14 158°; C6 on C7 equatorial; N9 on C8 axial; N11 on C10 equatorial; C21 on C20 equatorial,11.5